**Calculated bonds broken and formed (isolated molecules, 298.15 K, bond dissociation enthalpies in kJ/mol, from a machine-learned potential, ±2 kJ/mol)**

CC(=O)CN=CC(N)=O + OO (hydrogen peroxide) → CC(=O)CO + NC(=O)C=NO: ΔH -138.5 kJ/mol
  broken: C-N in CC(=O)CN=CC(N)=O 292.7, O-O in OO (hydrogen peroxide) 209.5
  formed: C-O in CC(=O)CO 378.1, N-O in NC(=O)C=NO 262.6

C[Si](C)(C)C=CC(=O)CCc1ccccc1 + CCl (chloromethane) → CCC(=O)C=C[Si](C)(C)C + ClCc1ccccc1 (chloromethylbenzene): ΔH 1.7 kJ/mol
  broken: C-C in C[Si](C)(C)C=CC(=O)CCc1ccccc1 303.8, C-Cl in CCl (chloromethane) 349.7
  formed: C-C in CCC(=O)C=C[Si](C)(C)C 352.2, C-Cl in ClCc1ccccc1 (chloromethylbenzene) 299.6